**Computed isomers (gas phase, 298.15 K)**

C11H10N6O (±0.8 kcal/mol)

isomer,relative enthalpy (kcal/mol)
O/N=C\[C@H]1Cc2c(/N=N/c3ncn[nH]3)cccc21,92.4
c1ccc(O[C@H](c2cnc[nH]2)c2nnn[nH]2)cc1,34.3
Cc1ccc2nn(Cc3ncn[nH]3)nc2c1C=O,23.2
Nc1cccc2cn(C(=O)Nc3ccn[nH]3)nc12,0.0

C8H13NO4 (±0.2 kcal/mol)

isomer,relative enthalpy (kcal/mol)
CC(=O)N[C@H](O)/C=C\C(=O)CCO,2.4
CC(=O)N[C@H](O)/C=C/C(=O)CCO,0.0

C7H9NO (±0.19 kcal/mol)

isomer,relative enthalpy (kcal/mol)
C#C/C(C[C@H]1CO1)=N/C,3.6
C#C/C(C[C@H]1CO1)=N\C,0.0

C13H15N4O4P (±0.3 kcal/mol)

isomer,relative enthalpy (kcal/mol)
C#CN(C(=O)O)c1cc(C)nc([P@](C)[C@H](OC)[C@@H](O)C#N)n1,1.4
C#CN(C(=O)O)c1cc(C)nc([P@](C)[C@@H](OC)[C@@H](O)C#N)n1,0.6
C#CN(C(=O)O)c1cc(C)nc([P@](C)[C@H](OC)[C@H](O)C#N)n1,0.5
C#CN(C(=O)O)c1cc(C)nc([P@](C)[C@@H](OC)[C@H](O)C#N)n1,0.0